## Bond strengths, calculated (isolated molecules, 298.15 K, some bonds left out, ±0.02 eV)

### CCc1cc(O)cc(C(=O)OC)c1

bond: radicals formed | bond dissociation enthalpy (eV)
C-C: [CH3] + [CH2]c1cc(O)cc(C(=O)OC)c1 | 3.385
C-C: [CH2]C + COC(=O)c1c[c]cc(O)c1 | 4.455
C-O: CCc1c[c]cc(C(=O)OC)c1 + [OH] | 4.848
C-C: CCc1c[c]cc(O)c1 + CO[C]=O | 4.683
C-O: CCc1cc(O)cc([C]=O)c1 + C[O] | 4.360
C-O: CCc1cc(O)cc(C([O])=O)c1 + [CH3] | 3.797
C-H: [CH2]Cc1cc(O)cc(C(=O)OC)c1 + [H] | 4.418
C-H: C[CH]c1cc(O)cc(C(=O)OC)c1 + [H] | 3.811
C-H: CCc1[c]c(O)cc(C(=O)OC)c1 + [H] | 4.933
O-H: CCc1cc([O])cc(C(=O)OC)c1 + [H] | 3.836
C-H: CCc1cc(O)[c]c(C(=O)OC)c1 + [H] | 4.979
C-H: [CH2]OC(=O)c1cc(O)cc(CC)c1 + [H] | 4.298
C-H: CCc1[c]c(C(=O)OC)cc(O)c1 + [H] | 4.966

### Brc1ccc2c(Cc3ccccc3)c[nH]c2c1

C-Br: [Br] + [c]1ccc2c(Cc3ccccc3)c[nH]c2c1 | 3.581
C-C: Brc1ccc2[c]c[nH]c2c1 + [CH2]c1ccccc1 | 4.285
C-C: [CH2]c1c[nH]c2cc(Br)ccc12 + [c]1ccccc1 | 3.938
C-H: Brc1[c]cc2c(Cc3ccccc3)c[nH]c2c1 + [H] | 4.957
C-H: Brc1c[c]c2c(Cc3ccccc3)c[nH]c2c1 + [H] | 4.903
C-H: Brc1ccc2c([CH]c3ccccc3)c[nH]c2c1 + [H] | 3.541
C-H: Brc1ccc2c(Cc3[c]cccc3)c[nH]c2c1 + [H] | 4.878
C-H: Brc1ccc2c(Cc3c[c]ccc3)c[nH]c2c1 + [H] | 4.877
C-H: Brc1ccc2c(Cc3cc[c]cc3)c[nH]c2c1 + [H] | 4.895
C-H: Brc1ccc2c(Cc3ccccc3)[c][nH]c2c1 + [H] | 5.176
N-H: Brc1ccc2c(c1)[N]C=C2Cc1ccccc1 + [H] | 3.922
C-H: Brc1[c]c2[nH]cc(Cc3ccccc3)c2cc1 + [H] | 4.971

### CC(=O)NC(C)CCC(C)(C)C

C-C: [CH3] + CC(CCC(C)(C)C)N[C]=O | 3.805
C-N: C[C]=O + CC([NH])CCC(C)(C)C | 4.190
C-N: CC([NH])=O + C[CH]CCC(C)(C)C | 4.160
C-C: CC(=O)N[CH]CCC(C)(C)C + [CH3] | 3.652
C-C: C[CH]NC(C)=O + [CH2]CC(C)(C)C | 3.586
C-C: [CH2]C(C)NC(C)=O + [CH2]C(C)(C)C | 3.875
C-C: [CH2]CC(C)NC(C)=O + C[C](C)C | 3.715
C-C: C[C](C)CCC(C)NC(C)=O + [CH3] | 3.735
C-H: [CH2]C(=O)NC(C)CCC(C)(C)C + [H] | 4.269
N-H: CC(=O)[N]C(C)CCC(C)(C)C + [H] | 4.632
C-H: C[C](CCC(C)(C)C)NC(C)=O + [H] | 4.197
C-H: [CH2]C(CCC(C)(C)C)NC(C)=O + [H] | 4.418
C-H: CC(=O)NC(C)[CH]CC(C)(C)C + [H] | 4.262
C-H: CC(=O)NC(C)C[CH]C(C)(C)C + [H] | 4.278
C-H: [CH2]C(C)(C)CCC(C)NC(C)=O + [H] | 4.447

### CC(=O)C(N)C(=O)OCC#N

C-C: [CH3] + N#CCOC(=O)C(N)[C]=O | 3.774
C-N: CC(=O)[CH]C(=O)OCC#N + [NH2] | 3.438
C-O: CC(=O)C(N)[C]=O + N#CC[O] | 4.355
C-C: [CH2]OC(=O)C(N)C(C)=O + [C]#N | 4.965
C-H: [CH2]C(=O)C(N)C(=O)OCC#N + [H] | 4.195
C-H: CC(=O)[C](N)C(=O)OCC#N + [H] | 3.051
N-H: CC(=O)C([NH])C(=O)OCC#N + [H] | 4.403
C-H: CC(=O)C(N)C(=O)O[CH]C#N + [H] | 3.971